Heats of reaction (computed, isolated molecules, 298.15 K, machine-learned potential, ±3 kJ/mol)

reaction	type	heat of reaction (kJ/mol)	Gibbs energy of reaction (kJ/mol)
COc1cc(O)c(C(C)(C)C)o1 + ClCl (chlorine) ⇌ CC(C)(C)c1oc(OCCl)cc1O + Cl (hydrogen chloride)	chlorination of a saturated carbon	-121.4	-117.8
COc1cc(O)c(C(C)(C)C)o1 + O[N+](=O)[O-] (nitric acid) ⇌ COc1oc(C(C)(C)C)c(O)c1[N+](=O)[O-] + O (water)	nitration of the aromatic ring with nitric acid	-131.7	-125.2